Conformers of C1CN[C@H]2OC[C@@H]2C1, calculated (gas phase, atoms numbered as in the SMILES, hydrogens last, from a machine-learned potential, ±0.1 kcal/mol):

conformer: shape | ΔE (kcal/mol)
1: O5 on C4 equatorial; C6 on C7 equatorial | 0.00
2: differs in other angles | 2.13